Bonds broken and formed, computed (isolated molecules, 298.15 K, bond dissociation enthalpies in kJ/mol, machine-learned potential, ±2 kJ/mol)

CCc1cccc(Cl)n1 + methane (C) -> CCCc1cccc(Cl)n1 + hydrogen ([H][H]); broken C-H in CCc1cccc(Cl)n1 426.7, C-H in methane (C) 438.0; formed C-C in CCCc1cccc(Cl)n1 377.5, H-H in hydrogen ([H][H]) 435.4; ΔH 864.7 - 812.9 = 51.8 kJ/mol